## Effects of one substituent, computed (isolated molecules, 298.15 K, ±1.9 kJ/mol)

### Bond dissociation enthalpy

substituent  molecule                    product                               bond dissociation enthalpy (kJ/mol)
mercapto     NCCS(=O)(=O)NCS             [NH]S(=O)(=O)CCN + [CH2]S             345
cyclopropyl  NCCS(=O)(=O)NCC1CC1         [NH]S(=O)(=O)CCN + [CH2]C1CC1         362
H            CNS(=O)(=O)CCN              [CH3] + [NH]S(=O)(=O)CCN              370
nitro        NCCS(=O)(=O)NC[N+](=O)[O-]  [NH]S(=O)(=O)CCN + [CH2][N+](=O)[O-]  372
methyl       CCNS(=O)(=O)CCN             [CH2]C + [NH]S(=O)(=O)CCN             374

substituent  molecule              product                         bond dissociation enthalpy (kJ/mol)
bromo        NC(Br)C(=O)NCF        [NH]C(=O)C(N)Br + [CH2]F        420
ethynyl      C#CC(N)C(=O)NCF       C#CC(N)C([NH])=O + [CH2]F       428
phenyl       NC(C(=O)NCF)c1ccccc1  [NH]C(=O)C(N)c1ccccc1 + [CH2]F  430
cyano        N#CC(N)C(=O)NCF       N#CC(N)C([NH])=O + [CH2]F       431
hydroxy      NC(O)C(=O)NCF         [NH]C(=O)C(N)O + [CH2]F         438

### Proton affinity

substituent  molecule                       product                            proton affinity (kJ/mol)
nitro        O=[N+]([O-])c1cc(C2CC2)[nH]n1  O=[N+]([O-])c1cc(C2CC2)[nH][nH+]1  863
ethynyl      C#Cc1cc(C2CC2)[nH]n1           C#Cc1cc(C2CC2)[nH][nH+]1           922
methyl       Cc1cc(C2CC2)[nH]n1             Cc1cc(C2CC2)[nH][nH+]1             944
phenyl       c1ccc(-c2cc(C3CC3)[nH]n2)cc1   c1ccc(-c2cc(C3CC3)[nH][nH+]2)cc1   946
aminomethyl  NCc1cc(C2CC2)[nH]n1            NCc1cc(C2CC2)[nH][nH+]1            966